## Enthalpies of isomers, computed (isolated molecules, 298.15 K, machine-learned potential, ±0.8 kJ/mol)

### C5H11NO3S

isomer: ΔH relative to the lowest isomer listed (kJ/mol)
CN(C)[C@H]1O[C@@H]1S(C)(=O)=O: 0
CN(C)[C@H]1O[C@H]1S(C)(=O)=O: 9

### C8H10OS2

CS/C=C\[C@H](O)c1cccs1: 0
CS/C=C/[C@H](O)c1cccs1: 2

### C9H13P

C#CC/C=C/C(=C)P(C)C: 0
C#CC/C=C\C(=C)P(C)C: 11